Computed reaction enthalpies from bond strengths (gas phase, 298.15 K, bond dissociation enthalpies in kcal/mol, ±0.5 kcal/mol)

O=COCC1CO1 + Cl -> O=COC(Cl)C1CO1 + [H][H]: ΔH 14.9 kcal/mol
  broken: C-H in O=COCC1CO1 96.3, Cl-H in Cl 103.0
  formed: C-Cl in O=COC(Cl)C1CO1 80.3, H-H in [H][H] 104.1